# Reaction thermochemistry, calculated (isolated molecules, 298.15 K, ±0.02 eV)

reaction                                       heat of reaction (eV)  Gibbs energy of reaction (eV)
N#CC(Br)CC1CC1 + Cl = N#CC(Cl)CC1CC1 + Br      0.117                  0.118
N#CC(Br)CC1CC1 = N#CC=CC1CC1 + Br              0.481                  0.014
N#CC(Br)CC1CC1 + [H][H] = CC(C)CC(Br)C#N       -1.618                 -1.268
N#CC(Br)CC1CC1 + [H][H] = CCCCC(Br)C#N         -1.555                 -1.228
N#CC(Br)CC1CC1 + N = N#CC(N)CC1CC1 + Br        0.031                  0.073
N#CC(Br)CC1CC1 + C = C#N + CC(Br)CC1CC1        0.143                  0.136
N#CC(Br)CC1CC1 + ClCl = N#CC(Br)CC1CC1Cl + Cl  -1.223                 -1.183
N#CC(Br)CC1CC1 + O = NC(=O)C(Br)CC1CC1         -0.927                 -0.428